Computed effects of one substituent (gas phase, 298.15 K, ±2 kJ/mol)

**Bond dissociation enthalpy**

substituent,molecule,product,bond dissociation enthalpy (kJ/mol)
methoxy,C=CCC(CN)OC,C=CCC([CH]N)OC + [H],379.7
isopropenyl,C=CCC(CN)C(=C)C,C=CCC([CH]N)C(=C)C + [H],381.2
H,C=CCCCN,C=CCC[CH]N + [H],384.7
methyl,C=CCC(C)CN,C=CCC(C)[CH]N + [H],385.8
acetamido,C=CCC(CN)NC(C)=O,C=CCC([CH]N)NC(C)=O + [H],386.1
hydroxy,C=CCC(O)CN,C=CCC(O)[CH]N + [H],387.9

**Imine formation with methylamine with CN**

substituent,molecule,product,reaction enthalpy (kJ/mol)
acetamido,CC(=O)NCC(=O)CC(N)=O,CN=C(CNC(C)=O)CC(N)=O + O,-16.7
methoxycarbonyl,COC(=O)CC(=O)CC(N)=O,CN=C(CC(N)=O)CC(=O)OC + O,-14.8
trifluoromethyl,NC(=O)CC(=O)CC(F)(F)F,CN=C(CC(N)=O)CC(F)(F)F + O,-11.5
carbamoyl,NC(=O)CC(=O)CC(N)=O,CN=C(CC(N)=O)CC(N)=O + O,-9.4
acetoxy,CC(=O)OCC(=O)CC(N)=O,CN=C(COC(C)=O)CC(N)=O + O,-8.1
ethynyl,C#CCC(=O)CC(N)=O,C#CCC(CC(N)=O)=NC + O,-5.0
cyclopropyl,NC(=O)CC(=O)CC1CC1,CN=C(CC(N)=O)CC1CC1 + O,-2.0
tert-butyl,CC(C)(C)CC(=O)CC(N)=O,CN=C(CC(N)=O)CC(C)(C)C + O,-0.7

**Proton affinity**

substituent,molecule,product,proton affinity (kJ/mol)
nitro,CC(=O)C(=O)[N+](=O)[O-],CC(=O)C(=[OH+])[N+](=O)[O-],663.1
cyanomethyl,CC(=O)C(=O)CC#N,CC(=O)C(=[OH+])CC#N,730.5
H,CC(=O)C=O,CC(=O)C=[OH+],739.1
fluoromethyl,CC(=O)C(=O)CF,CC(=O)C(=[OH+])CF,753.0
propargyl,C#CCC(=O)C(C)=O,C#CCC(=[OH+])C(C)=O,785.0
oxiranyl,CC(=O)C(=O)C1CO1,CC(=O)C(=[OH+])C1CO1,785.9
allyl,C=CCC(=O)C(C)=O,C=CCC(=[OH+])C(C)=O,802.3
tert-butyl,CC(=O)C(=O)C(C)(C)C,CC(=O)C(=[OH+])C(C)(C)C,810.1